Isomers (calculated, isolated molecules, 298.15 K):

**C7H10BrCl (±0.008 eV)**

isomer	ΔH relative to the lowest isomer listed (eV)
C=C[C@H](Cl)C[C@@H](Br)C=C	0.018
C=C[C@H](Br)C[C@H](Cl)C=C	0.000

**C9H12FNO2 (±0.01 eV)**

isomer	ΔH relative to the lowest isomer listed (eV)
CC(=O)[C@]1(C)C[C@H](F)C[C@H](C#N)O1	0.052
CC(=O)[C@]1(C)C[C@H](F)C[C@@H](C#N)O1	0.010
CC(=O)[C@]1(C)C[C@@H](F)C[C@H](C#N)O1	0.001
CC(=O)[C@]1(C)C[C@@H](F)C[C@@H](C#N)O1	0.000

**C8H14ClNO (±0.009 eV)**

isomer	ΔH relative to the lowest isomer listed (eV)
NC[C@]1(Cl)OC[C@H]2CCC[C@@H]21	0.528
NC[C@]1(Cl)OC[C@@H]2CCC[C@H]21	0.420
NC[C@]1(Cl)OC[C@H]2CCC[C@H]21	0.052
NC[C@]1(Cl)OC[C@@H]2CCC[C@@H]21	0.000

**C7H10F3NO (±0.02 eV)**

isomer	ΔH relative to the lowest isomer listed (eV)
C=C[C@H]1CN(C(F)(F)F)CCO1	1.514
O=C[C@H]1CCC[C@H](C(F)(F)F)N1	0.689
O=CC1CCN(C(F)(F)F)CC1	0.667
O=CN1CCC(C(F)(F)F)CC1	0.000

**C4H3N7OS (±0.02 eV)**

isomer	ΔH relative to the lowest isomer listed (eV)
O=C(Nc1ncns1)n1cnnn1	0.023
O=C(Nc1nnc[nH]1)c1nnsn1	0.000

**C7H14N2 (±0.008 eV)**

isomer	ΔH relative to the lowest isomer listed (eV)
C=C[C@H](CC)N/C=C/N	0.143
C=C[C@H](CC)N/C=C\N	0.000

**C6H12O3S (±0.009 eV)**

isomer	ΔH relative to the lowest isomer listed (eV)
CS(=O)(=O)[C@H]1CCC[C@H]1O	0.054
CS(=O)(=O)[C@H]1CCC[C@@H]1O	0.000

**C5H7FO3 (±0.008 eV)**

isomer	ΔH relative to the lowest isomer listed (eV)
O=C(O)C/C=C(/O)CF	0.181
O=C(O)C/C=C(\O)CF	0.000